## Computed bond lengths and angles (gas phase, atoms numbered as in the SMILES, hydrogens last)

### C=C(CCO)CO/C=C/CC(=O)O

bond	length (Å)
C1=C2	1.333
C2-C3	1.502
C3-C4	1.519
C4-O5	1.413
C2-C6	1.511
C6-O7	1.426
O7-C8	1.351
C8=C9	1.335
C9-C10	1.493
C10-C11	1.509
C11=O12	1.205
C11-O13	1.345
C1-H14	1.083
C1-H15	1.079
C3-H16	1.095
C3-H17	1.093
C4-H18	1.090
C4-H19	1.095
O5-H20	0.963
C6-H21	1.093
C6-H22	1.089
C8-H23	1.083
C9-H24	1.080
C10-H25	1.092
C10-H26	1.091
O13-H27	0.966

angle	value (degrees)
C1-C2-C3	124.6
C1-C2-C6	119.1
C3-C2-C6	116.3
C2-C3-C4	115.8
C3-C4-O5	113.6
C2-C6-O7	114.6
C6-O7-C8	117.4
O7-C8-C9	128.4
C8-C9-C10	120.6
C9-C10-C11	112.6
C10-C11-O12	126.4
C10-C11-O13	111.4
O12-C11-O13	122.1

### C=C(CCO)CO/C=C\CC(=O)O

bond	length (Å)
C1=C2	1.335
C2-C3	1.504
C3-C4	1.522
C4-O5	1.416
C2-C6	1.500
C6-O7	1.433
O7-C8	1.352
C8=C9	1.333
C9-C10	1.494
C10-C11	1.508
C11=O12	1.206
C11-O13	1.345
C1-H14	1.082
C1-H15	1.082
C3-H16	1.094
C3-H17	1.091
C4-H18	1.092
C4-H19	1.094
O5-H20	0.964
C6-H21	1.091
C6-H22	1.092
C8-H23	1.083
C9-H24	1.079
C10-H25	1.088
C10-H26	1.092
O13-H27	0.966

angle	value (degrees)
C1-C2-C3	122.0
C1-C2-C6	119.5
C3-C2-C6	118.5
C2-C3-C4	115.3
C3-C4-O5	109.2
C2-C6-O7	108.6
C6-O7-C8	115.0
O7-C8-C9	121.7
C8-C9-C10	122.8
C9-C10-C11	113.2
C10-C11-O12	126.4
C10-C11-O13	111.7
O12-C11-O13	121.8

### C=C(CCO)CO/C=C/CC(C)=O

bond	length (Å)
C1=C2	1.335
C2-C3	1.503
C3-C4	1.528
C4-O5	1.415
C2-C6	1.503
C6-O7	1.432
O7-C8	1.354
C8=C9	1.331
C9-C10	1.493
C10-C11	1.523
C11-C12	1.503
C11=O13	1.214
C1-H14	1.082
C1-H15	1.081
C3-H16	1.093
C3-H17	1.092
C4-H18	1.094
C4-H19	1.090
O5-H20	0.967
C6-H21	1.091
C6-H22	1.089
C8-H23	1.085
C9-H24	1.082
C10-H25	1.091
C10-H26	1.095
C12-H27	1.085
C12-H28	1.090
C12-H29	1.091

angle	value (degrees)
C1-C2-C3	122.0
C1-C2-C6	119.7
C3-C2-C6	118.3
C2-C3-C4	114.3
C3-C4-O5	113.3
C2-C6-O7	110.4
C6-O7-C8	115.4
O7-C8-C9	122.3
C8-C9-C10	121.7
C9-C10-C11	113.4
C10-C11-C12	116.6
C10-C11-O13	121.9
C12-C11-O13	121.5

### C=C(CCO)CO/C=C\CC(C)=O

bond	length (Å)
C1=C2	1.334
C2-C3	1.505
C3-C4	1.526
C4-O5	1.414
C2-C6	1.499
C6-O7	1.434
O7-C8	1.365
C8=C9	1.333
C9-C10	1.500
C10-C11	1.523
C11-C12	1.505
C11=O13	1.211
C1-H14	1.081
C1-H15	1.081
C3-H16	1.095
C3-H17	1.090
C4-H18	1.094
C4-H19	1.088
O5-H20	0.962
C6-H21	1.091
C6-H22	1.094
C8-H23	1.083
C9-H24	1.081
C10-H25	1.089
C10-H26	1.090
C12-H27	1.091
C12-H28	1.085
C12-H29	1.091

angle	value (degrees)
C1-C2-C3	122.4
C1-C2-C6	119.6
C3-C2-C6	118.1
C2-C3-C4	113.9
C3-C4-O5	112.5
C2-C6-O7	108.2
C6-O7-C8	114.1
O7-C8-C9	122.4
C8-C9-C10	124.9
C9-C10-C11	110.6
C10-C11-C12	116.6
C10-C11-O13	120.9
C12-C11-O13	122.5

### C=C(CCO)CO/C=C/OC

bond	length (Å)
C1=C2	1.335
C2-C3	1.504
C3-C4	1.530
C4-O5	1.415
C2-C6	1.506
C6-O7	1.421
O7-C8	1.367
C8=C9	1.340
C9-O10	1.363
O10-C11	1.412
C1-H12	1.081
C1-H13	1.083
C3-H14	1.093
C3-H15	1.090
C4-H16	1.091
C4-H17	1.088
O5-H18	0.961
C6-H19	1.094
C6-H20	1.090
C8-H21	1.078
C9-H22	1.077
C11-H23	1.084
C11-H24	1.093
C11-H25	1.092

angle	value (degrees)
C1-C2-C3	121.7
C1-C2-C6	120.1
C3-C2-C6	118.1
C2-C3-C4	113.9
C3-C4-O5	112.5
C2-C6-O7	114.0
C6-O7-C8	117.2
O7-C8-C9	126.7
C8-C9-O10	125.7
C9-O10-C11	115.8

### C=C(CCO)CO/C=C/[SiH3]

bond	length (Å)
C1=C2	1.334
C2-C3	1.504
C3-C4	1.526
C4-O5	1.412
C2-C6	1.499
C6-O7	1.433
O7-C8	1.353
C8=C9	1.340
C9-Si10	1.844
C1-H11	1.081
C1-H12	1.082
C3-H13	1.090
C3-H14	1.095
C4-H15	1.094
C4-H16	1.089
O5-H17	0.962
C6-H18	1.094
C6-H19	1.091
C8-H20	1.083
C9-H21	1.083
Si10-H22	1.477
Si10-H23	1.477
Si10-H24	1.477

angle	value (degrees)
C1-C2-C3	122.5
C1-C2-C6	119.6
C3-C2-C6	117.9
C2-C3-C4	114.0
C3-C4-O5	112.6
C2-C6-O7	107.9
C6-O7-C8	116.4
O7-C8-C9	128.0
C8-C9-Si10	120.2